**Tautomeric equilibria, calculated (isolated molecules, 298.15 K, ±0.3 to 0.8 kcal/mol)**

tautomer A	tautomer B	ΔH (A to B) (kcal/mol)	ΔG (A to B) (kcal/mol)
COCC1N=C(O)C1c1ccc(C(F)(F)F)cc1	COCC1NC(=O)C1c1ccc(C(F)(F)F)cc1	-15.5	-15.6
COCC1NC(O)=C1c1ccc(C(F)(F)F)cc1	COCC1NC(=O)C1c1ccc(C(F)(F)F)cc1	-25.6	-25.4
O=C(O)C1C=C(F)OC1=O	O=C(O)c1cc(F)oc1O	-0.7	-0.4
O=C1OC(F)=CC1=C(O)O	O=C(O)c1cc(F)oc1O	-3.1	-3.3
CCc1cccc(C(O)=NCC=O)c1	CCc1cccc(C(=O)NCC=O)c1	-14.5	-15.2
CCc1cccc(C(O)=NC=CO)c1	CCc1cccc(C(=O)NCC=O)c1	-20.8	-21.1
CCc1cccc(C(=O)NC=CO)c1	CCc1cccc(C(=O)NCC=O)c1	-4.1	-5.1
OC(CCl)=Nc1ncc[nH]1	O=C(CCl)Nc1ncc[nH]1	-6.0	-6.5
OC(=CCl)N=c1[nH]cc[nH]1	O=C(CCl)Nc1ncc[nH]1	-27.8	-27.7
O=C(CCl)N=c1[nH]cc[nH]1	O=C(CCl)Nc1ncc[nH]1	-6.1	-6.3
NC(O)=CC1CCC(CCO)NC1	NC(=O)CC1CCC(CCO)NC1	-23.7	-22.6
N=C(O)CC1CCC(CCO)NC1	NC(=O)CC1CCC(CCO)NC1	-11.9	-11.3
C=C(O)c1cc(CO)n[nH]1	CC(=O)c1cc(CO)n[nH]1	-12.7	-13.2
CC(=O)c1cc(CO)[nH]n1	CC(=O)c1cc(CO)n[nH]1	-0.7	-0.7
CC(=O)C1C=C(CO)N=N1	CC(=O)c1cc(CO)n[nH]1	-31.3	-31.2
CC(O)=C1C=C(CO)N=N1	CC(=O)c1cc(CO)n[nH]1	-22.5	-23.1
N=C1CC=CS1	Nc1cccs1	-8.6	-8.5
C#CCC(O)=C[N+](=O)[O-]	C#CCC(=O)C[N+](=O)[O-]	1.3	0.3
C#CCC(O)=C=[N+]([O-])O	C#CCC(=O)C[N+](=O)[O-]	-46.2	-45.6
C#CC=C(O)C[N+](=O)[O-]	C#CCC(=O)C[N+](=O)[O-]	-2.1	-2.3
C#CCC(=O)C=[N+]([O-])O	C#CCC(=O)C[N+](=O)[O-]	-2.7	-3.8